# Bond dissociation enthalpies (computed, isolated molecules, 298.15 K, ±2 kJ/mol)

## NC(CO)C(=O)NCC=O

bond: radicals formed | bond dissociation enthalpy (kJ/mol)
- C-C: [CH2]NC(=O)C(N)CO + [CH]=O | 322
- C-C: N[CH]C(=O)NCC=O + [CH2]O | 323
- C-H: NC(CO)C(=O)N[CH]C=O + [H] | 339
- C-N: [NH2] + O=CCNC(=O)[CH]CO | 353
- C-C: N[CH]CO + O=[C]NCC=O | 358
- C-H: N[C](CO)C(=O)NCC=O + [H] | 370
- C-H: NC(CO)C(=O)NC[C]=O + [H] | 379
- C-N: [NH]C(=O)C(N)CO + [CH2]C=O | 387
- C-H: NC([CH]O)C(=O)NCC=O + [H] | 392
- C-O: [CH2]C(N)C(=O)NCC=O + [OH] | 409
- C-N: NC([C]=O)CO + [NH]CC=O | 420
- N-H: [NH]C(CO)C(=O)NCC=O + [H] | 425
- O-H: NC(C[O])C(=O)NCC=O + [H] | 451
- N-H: NC(CO)C(=O)[N]CC=O + [H] | 472

## C=CCOC(=O)NCCN

- C-O: [CH2]C=C + NCCNC([O])=O | 305
- C-C: [CH2]NC(=O)OCC=C + [CH2]N | 326
- C-H: C=C[CH]OC(=O)NCCN + [H] | 344
- C-N: [CH2]CNC(=O)OCC=C + [NH2] | 366
- C-H: C=CCOC(=O)NC[CH]N + [H] | 382
- C-H: C=CCOC(=O)N[CH]CN + [H] | 387
- C-N: C=CCOC([NH])=O + [CH2]CN | 410
- C-C: [CH]=C + [CH2]OC(=O)NCCN | 413
- C-O: C=CC[O] + NCCN[C]=O | 413
- N-H: C=CCOC(=O)NCC[NH] + [H] | 418
- C-N: C=CCO[C]=O + [NH]CCN | 426
- N-H: C=CCOC(=O)[N]CCN + [H] | 453
- C-H: C=[C]COC(=O)NCCN + [H] | 459
- C-H: [CH]=CCOC(=O)NCCN + [H] | 468

## C#CCCC(=O)F

- C-C: C#C[CH2] + [CH2]C(=O)F | 313
- C-H: C#C[CH]CC(=O)F + [H] | 376
- C-H: C#CC[CH]C(=O)F + [H] | 399
- C-C: C#CC[CH2] + O=[C]F | 407
- C-F: C#CCC[C]=O + [F] | 508
- C-C: [C]#C + [CH2]CC(=O)F | 522
- C-H: [C]#CCCC(=O)F + [H] | 559

## C#Cc1cc(C2CC2)n[nH]1

- N-H: C#CC1=CC(C2CC2)=N[N]1 + [H] | 417
- C-H: C#Cc1cc([C]2CC2)n[nH]1 + [H] | 424
- C-H: C#Cc1cc(C2[CH]C2)n[nH]1 + [H] | 455
- C-C: C#Cc1c[c]n[nH]1 + [CH]1CC1 | 498
- C-H: C#Cc1[c]c(C2CC2)n[nH]1 + [H] | 506
- C-H: [C]#Cc1cc(C2CC2)n[nH]1 + [H] | 533
- C-C: [C]#C + [c]1cc(C2CC2)n[nH]1 | 612

## COCOC[Si](C)(C)C

- C-O: COC[O] + [CH2][Si](C)(C)C | 333
- C-O: [CH2]OC + C[Si](C)(C)C[O] | 333
- C-O: [CH3] + C[Si](C)(C)COC[O] | 348
- C-Si: [CH2]OCOC + C[Si](C)C | 355
- C-O: C[O] + [CH2]OC[Si](C)(C)C | 373
- C-H: COCO[CH][Si](C)(C)C + [H] | 382
- C-Si: COCOC[Si](C)C + [CH3] | 389
- C-H: [CH2]OCOC[Si](C)(C)C + [H] | 406
- C-H: CO[CH]OC[Si](C)(C)C + [H] | 406
- C-H: [CH2][Si](C)(C)COCOC + [H] | 423

## O=CC=CC=COC(F)(F)F

- C-O: [O]C=CC=CC=O + F[C](F)F | 297
- C-H: O=[C]C=CC=COC(F)(F)F + [H] | 379
- C-C: [CH]=O + [CH]=CC=COC(F)(F)F | 412
- C-H: O=CC=[C]C=COC(F)(F)F + [H] | 432
- C-H: O=CC=C[C]=COC(F)(F)F + [H] | 436
- C-O: [CH]=CC=CC=O + [O]C(F)(F)F | 461
- C-H: O=CC=CC=[C]OC(F)(F)F + [H] | 473
- C-H: O=C[C]=CC=COC(F)(F)F + [H] | 475
- C-C: [CH]=CC=O + [CH]=COC(F)(F)F | 507
- C-F: O=CC=CC=CO[C](F)F + [F] | 535

## CSc1cocc1S(C)(=O)=O

- C-S: [CH3] + CS(=O)(=O)c1cocc1[S] | 286
- C-S: CSc1cocc1[S](=O)=O + [CH3] | 312
- C-S: CSc1[c]coc1 + C[S](=O)=O | 382
- C-S: C[S] + CS(=O)(=O)c1[c]coc1 | 402
- C-H: [CH2]Sc1cocc1S(C)(=O)=O + [H] | 405
- C-H: [CH2]S(=O)(=O)c1cocc1SC + [H] | 438
- C-H: CSc1[c]occ1S(C)(=O)=O + [H] | 507
- C-H: CSc1co[c]c1S(C)(=O)=O + [H] | 509

## CC(C#N)S(C)=O

- C-S: C[CH]C#N + C[S]=O | 183
- C-S: CC(C#N)[S]=O + [CH3] | 235
- C-C: [CH3] + CS(=O)[CH]C#N | 354
- C-H: C[C](C#N)S(C)=O + [H] | 380
- C-H: [CH2]C(C#N)S(C)=O + [H] | 424
- C-H: [CH2]S(=O)C(C)C#N + [H] | 425
- C-C: C[CH]S(C)=O + [C]#N | 486